## Isomers, computed (gas phase, 298.15 K)

### C9H6F4O (±0.6 kcal/mol)

isomer: enthalpy above the lowest of these (kcal/mol)
O=C(CF)c1ccc(C(F)(F)F)cc1: 0.0
F[C@@H]1O[C@H]1c1ccc(C(F)(F)F)cc1: 17.1

### C9H10OS (±0.5 kcal/mol)

OCC(=S)Cc1ccccc1: 0.0
C=C(/C=C/c1cccs1)OC: 16.8
C=COC/C=C/c1cccs1: 23.1
C=COCC(=C)c1cccs1: 24.0

### C7H9NO2 (±0.2 kcal/mol)

C#C[C@@H]1C[C@@H](CN)C(=O)O1: 0.0
C#C[C@@H]1C[C@H](CN)C(=O)O1: 0.6

### C5H9ClNOP (±0.19 kcal/mol)

CP(C)/C=N/C(=O)CCl: 0.0
CP(C)/C=N\C(=O)CCl: 1.6

### C8H12OS (±0.5 kcal/mol)

CC(C)(C)c1ccc(O)s1: 0.0
CC(C)(C)Sc1ccco1: 7.8
COc1ccc(C(C)C)s1: 11.2
C=CC[C@@H]1CC[C@H](C=O)S1: 13.2
C#C[C@@H]1CC[C@H](OC)SC1: 42.3

### C9H13NO (±0.5 kcal/mol)

CC(C)(C)c1cc(O)ccn1: 0.0
CC[C@@H](O)c1ccc(N)cc1: 1.9
C=CCC(=O)/N=C/C1CCC1: 47.0
CN(C)/C=C/C=C/C=C/C=O: 47.1
C#CC(=C)CO/C=C/N(C)C: 95.0

### C8H12BNO3 (±0.2 kcal/mol)

C=C[C@@H](CC#N)OC/C=C/B(O)O: 0.0
C=C[C@@H](CC#N)OC/C=C\B(O)O: 2.0

### C5H5F3O3 (±0.5 kcal/mol)

O=CC[C@@H](C(=O)O)C(F)(F)F: 0.0
O=C1OC[C@@H](O)[C@@H]1C(F)(F)F: 5.9
O=CCCC(=O)OC(F)(F)F: 6.0
COC(=O)/C=C/OC(F)(F)F: 18.7
CC(=O)C(=O)COC(F)(F)F: 19.8
O=CCC(=O)COC(F)(F)F: 22.0
C=COC(=O)COC(F)(F)F: 23.8
O=CC/C(O)=C/OC(F)(F)F: 30.9
O=C/C=C/OCOC(F)(F)F: 35.1
COC(=O)[C@@H]1O[C@H]1C(F)(F)F: 35.3
C#CCC(O)(O)OC(F)(F)F: 38.8
COC(=C=O)COC(F)(F)F: 53.8